Enthalpies of isomers, computed (gas phase, 298.15 K, ±0.4 kcal/mol):

C7H12OSSi:

| isomer | enthalpy above the lowest of these (kcal/mol) |
| --- | --- |
| C[Si](C)(C)c1ccc(O)s1 | 0.0 |
| CC[SiH2]OCc1cccs1 | 3.8 |
| C[Si](C)(C)c1ccc(S)o1 | 8.7 |
| C=C[C@H]([SiH3])S/C=C/C(C)=O | 52.8 |
| C=C[C@H](S/C=C/[SiH3])C(C)=O | 55.1 |
| C=C[C@H](S/C=C/[SiH3])[C@H]1CO1 | 83.8 |
| C=C[C@H]([SiH3])S/C=C\[C@@H]1CO1 | 84.1 |

C15H26FNOS:

| isomer | enthalpy above the lowest of these (kcal/mol) |
| --- | --- |
| C[C@H]1C[C@H]2[C@H](N(C)C)C[C@]3(F)OCCC[C@]23CCS1 | 0.0 |
| C[C@H]1C[C@H]2[C@H](N(C)C)C[C@@]3(F)OCCC[C@]23CCS1 | 2.7 |
| C[C@H]1C[C@H]2[C@@H](N(C)C)C[C@@]3(F)OCCC[C@]23CCS1 | 6.8 |
| C[C@H]1C[C@H]2[C@@H](N(C)C)C[C@]3(F)OCCC[C@@]23CCS1 | 17.9 |